# Deprotonation enthalpies (calculated, isolated molecules, 298.15 K, machine-learned potential, ±0.02 eV)

## Clc1nc(-c2ccccc2)c[nH]1

ion formed,atom,deprotonation enthalpy (eV)
Clc1nc(-c2ccccc2)c[n-]1,N,14.419

## CCC1CCCCC1C(C)=O

ion formed,atom,deprotonation enthalpy (eV)
[CH2-]C(=O)C1CCCCC1CC,C,15.885
CCC1CCCC[C-]1C(C)=O,C,15.933

## CC(=O)C1CCN(S)CC1

ion formed,atom,deprotonation enthalpy (eV)
CC(=O)C1CCN([S-])CC1,S,15.152
CC(=O)[C-]1CCN(S)CC1,C,15.699
[CH2-]C(=O)C1CCN(S)CC1,C,15.726

## C=C(C)C1CCC(c2ccc(N)cc2)C1

ion formed,atom,deprotonation enthalpy (eV)
C=C(C)C1CCC(c2ccc([NH-])cc2)C1,N,15.876

## CS(=O)(=O)CC(=O)OCC(=O)O

ion formed,atom,deprotonation enthalpy (eV)
CS(=O)(=O)CC(=O)OCC(=O)[O-],O,14.119
CS(=O)(=O)[CH-]C(=O)OCC(=O)O,C,14.165
[CH2-]S(=O)(=O)CC(=O)OCC(=O)O,C,15.031
CS(=O)(=O)CC(=O)O[CH-]C(=O)O,C,15.391

## COc1ccc2nc(NC(C)=O)[nH]c2c1

ion formed,atom,deprotonation enthalpy (eV)
COc1ccc2nc(NC(C)=O)[n-]c2c1,N,14.556
COc1ccc2nc([N-]C(C)=O)[nH]c2c1,N,14.624
[CH2-]C(=O)Nc1nc2ccc(OC)cc2[nH]1,C,15.367